Bond dissociation enthalpy by substituent (calculated, isolated molecules, 298.15 K, machine-learned potential, ±2 kJ/mol)

| substituent | molecule | product | bond dissociation enthalpy (kJ/mol) |
| --- | --- | --- | --- |
| chloro | NC(Cl)C(=O)NCS | NC(Cl)C(=O)[N]CS + [H] | 449 |
| bromo | NC(Br)C(=O)NCS | NC(Br)C(=O)[N]CS + [H] | 450 |
| nitro | NC(C(=O)NCS)[N+](=O)[O-] | NC(C(=O)[N]CS)[N+](=O)[O-] + [H] | 452 |
| methylthio | CSC(N)C(=O)NCS | CSC(N)C(=O)[N]CS + [H] | 454 |
| tert-butyl | CC(C)(C)C(N)C(=O)NCS | CC(C)(C)C(N)C(=O)[N]CS + [H] | 455 |
| fluoro | NC(F)C(=O)NCS | NC(F)C(=O)[N]CS + [H] | 456 |
| H | NCC(=O)NCS | NCC(=O)[N]CS + [H] | 456 |
| acetoxy | CC(=O)OC(N)C(=O)NCS | CC(=O)OC(N)C(=O)[N]CS + [H] | 456 |
| mercapto | NC(S)C(=O)NCS | NC(S)C(=O)[N]CS + [H] | 457 |
| benzyl | NC(Cc1ccccc1)C(=O)NCS | NC(Cc1ccccc1)C(=O)[N]CS + [H] | 457 |
| ethyl | CCC(N)C(=O)NCS | CCC(N)C(=O)[N]CS + [H] | 457 |
| trifluoromethyl | NC(C(=O)NCS)C(F)(F)F | NC(C(=O)[N]CS)C(F)(F)F + [H] | 458 |
| vinyl | C=CC(N)C(=O)NCS | C=CC(N)C(=O)[N]CS + [H] | 458 |
| cyano | N#CC(N)C(=O)NCS | N#CC(N)C(=O)[N]CS + [H] | 458 |
| methyl | CC(N)C(=O)NCS | CC(N)C(=O)[N]CS + [H] | 459 |
| cyclopropyl | NC(C(=O)NCS)C1CC1 | NC(C(=O)[N]CS)C1CC1 + [H] | 459 |
| methoxy | COC(N)C(=O)NCS | COC(N)C(=O)[N]CS + [H] | 460 |
| ethynyl | C#CC(N)C(=O)NCS | C#CC(N)C(=O)[N]CS + [H] | 461 |
| isopropyl | CC(C)C(N)C(=O)NCS | CC(C)C(N)C(=O)[N]CS + [H] | 462 |
| phenyl | NC(C(=O)NCS)c1ccccc1 | NC(C(=O)[N]CS)c1ccccc1 + [H] | 462 |
| aminomethyl | NCC(N)C(=O)NCS | NCC(N)C(=O)[N]CS + [H] | 465 |
| dimethylamino | CN(C)C(N)C(=O)NCS | CN(C)C(N)C(=O)[N]CS + [H] | 465 |
| hydroxymethyl | NC(CO)C(=O)NCS | NC(CO)C(=O)[N]CS + [H] | 465 |
| amino | NC(N)C(=O)NCS | NC(N)C(=O)[N]CS + [H] | 466 |
| methylsulfonyl | CS(=O)(=O)C(N)C(=O)NCS | CS(=O)(=O)C(N)C(=O)[N]CS + [H] | 467 |
| hydroxy | NC(O)C(=O)NCS | NC(O)C(=O)[N]CS + [H] | 468 |
| 2-hydroxyethyl | NC(CCO)C(=O)NCS | NC(CCO)C(=O)[N]CS + [H] | 468 |
| acetyl | CC(=O)C(N)C(=O)NCS | CC(=O)C(N)C(=O)[N]CS + [H] | 469 |
| methoxycarbonyl | COC(=O)C(N)C(=O)NCS | COC(=O)C(N)C(=O)[N]CS + [H] | 471 |
| formyl | NC(C=O)C(=O)NCS | NC(C=O)C(=O)[N]CS + [H] | 472 |
| carbamoyl | NC(=O)C(N)C(=O)NCS | NC(=O)C(N)C(=O)[N]CS + [H] | 478 |
| acetamido | CC(=O)NC(N)C(=O)NCS | CC(=O)NC(N)C(=O)[N]CS + [H] | 479 |
| carboxy | NC(C(=O)O)C(=O)NCS | NC(C(=O)O)C(=O)[N]CS + [H] | 481 |

| substituent | molecule | product | bond dissociation enthalpy (kJ/mol) |
| --- | --- | --- | --- |
| hydroxy | CC(=O)NCCc1cccc(O)c1 | CC(=O)NC[CH]c1cccc(O)c1 + [H] | 369 |
| acetyl | CC(=O)NCCc1cccc(C(C)=O)c1 | CC(=O)NC[CH]c1cccc(C(C)=O)c1 + [H] | 370 |
| dimethylamino | CC(=O)NCCc1cccc(N(C)C)c1 | CC(=O)NC[CH]c1cccc(N(C)C)c1 + [H] | 370 |
| mercapto | CC(=O)NCCc1cccc(S)c1 | CC(=O)NC[CH]c1cccc(S)c1 + [H] | 370 |
| tert-butyl | CC(=O)NCCc1cccc(C(C)(C)C)c1 | CC(=O)NC[CH]c1cccc(C(C)(C)C)c1 + [H] | 371 |
| carbamoyl | CC(=O)NCCc1cccc(C(N)=O)c1 | CC(=O)NC[CH]c1cccc(C(N)=O)c1 + [H] | 372 |
| vinyl | C=Cc1cccc(CCNC(C)=O)c1 | C=Cc1cccc([CH]CNC(C)=O)c1 + [H] | 374 |
| cyano | CC(=O)NCCc1cccc(C#N)c1 | CC(=O)NC[CH]c1cccc(C#N)c1 + [H] | 374 |
| hydroxymethyl | CC(=O)NCCc1cccc(CO)c1 | CC(=O)NC[CH]c1cccc(CO)c1 + [H] | 374 |
| fluoro | CC(=O)NCCc1cccc(F)c1 | CC(=O)NC[CH]c1cccc(F)c1 + [H] | 374 |
| formyl | CC(=O)NCCc1cccc(C=O)c1 | CC(=O)NC[CH]c1cccc(C=O)c1 + [H] | 374 |
| chloro | CC(=O)NCCc1cccc(Cl)c1 | CC(=O)NC[CH]c1cccc(Cl)c1 + [H] | 374 |
| nitro | CC(=O)NCCc1cccc([N+](=O)[O-])c1 | CC(=O)NC[CH]c1cccc([N+](=O)[O-])c1 + [H] | 374 |
| acetamido | CC(=O)NCCc1cccc(NC(C)=O)c1 | CC(=O)NC[CH]c1cccc(NC(C)=O)c1 + [H] | 375 |
| methylsulfonyl | CC(=O)NCCc1cccc(S(C)(=O)=O)c1 | CC(=O)NC[CH]c1cccc(S(C)(=O)=O)c1 + [H] | 375 |
| isopropyl | CC(=O)NCCc1cccc(C(C)C)c1 | CC(=O)NC[CH]c1cccc(C(C)C)c1 + [H] | 376 |
| methoxycarbonyl | COC(=O)c1cccc(CCNC(C)=O)c1 | COC(=O)c1cccc([CH]CNC(C)=O)c1 + [H] | 376 |
| ethyl | CCc1cccc(CCNC(C)=O)c1 | CCc1cccc([CH]CNC(C)=O)c1 + [H] | 378 |
| amino | CC(=O)NCCc1cccc(N)c1 | CC(=O)NC[CH]c1cccc(N)c1 + [H] | 378 |
| methyl | CC(=O)NCCc1cccc(C)c1 | CC(=O)NC[CH]c1cccc(C)c1 + [H] | 379 |
| ethynyl | C#Cc1cccc(CCNC(C)=O)c1 | C#Cc1cccc([CH]CNC(C)=O)c1 + [H] | 380 |
| bromo | CC(=O)NCCc1cccc(Br)c1 | CC(=O)NC[CH]c1cccc(Br)c1 + [H] | 380 |
| methoxy | COc1cccc(CCNC(C)=O)c1 | COc1cccc([CH]CNC(C)=O)c1 + [H] | 380 |
| trifluoromethyl | CC(=O)NCCc1cccc(C(F)(F)F)c1 | CC(=O)NC[CH]c1cccc(C(F)(F)F)c1 + [H] | 381 |
| phenyl | CC(=O)NCCc1cccc(-c2ccccc2)c1 | CC(=O)NC[CH]c1cccc(-c2ccccc2)c1 + [H] | 381 |
| aminomethyl | CC(=O)NCCc1cccc(CN)c1 | CC(=O)NC[CH]c1cccc(CN)c1 + [H] | 382 |
| methylthio | CSc1cccc(CCNC(C)=O)c1 | CSc1cccc([CH]CNC(C)=O)c1 + [H] | 383 |
| cyclopropyl | CC(=O)NCCc1cccc(C2CC2)c1 | CC(=O)NC[CH]c1cccc(C2CC2)c1 + [H] | 385 |
| H | CC(=O)NCCc1ccccc1 | CC(=O)NC[CH]c1ccccc1 + [H] | 387 |
| carboxy | CC(=O)NCCc1cccc(C(=O)O)c1 | CC(=O)NC[CH]c1cccc(C(=O)O)c1 + [H] | 390 |
| acetoxy | CC(=O)NCCc1cccc(OC(C)=O)c1 | CC(=O)NC[CH]c1cccc(OC(C)=O)c1 + [H] | 390 |